## Heats of reaction, computed (isolated molecules, 298.15 K, ±0.9 kcal/mol)

reaction: type, heat of reaction (kcal/mol), ΔG (kcal/mol)
NCc1ccc2ccc(C(F)(F)F)nc2c1 + ClCl = NC(Cl)c1ccc2ccc(C(F)(F)F)nc2c1 + Cl: chlorination of a saturated carbon, -33.4, -32.3